Calculated electron affinities of radicals (isolated molecules, 298.15 K, ±2 kJ/mol):

| radical | anion | electron affinity (kJ/mol) |
| --- | --- | --- |
| [NH]Cc1ccc(-c2ccccc2)nn1 | [NH-]Cc1ccc(-c2ccccc2)nn1 | 131.0 |
| N#C[C]1CC1O | N#C[C-]1CC1O | 213.7 |
| [C]#Cc1cc(C(F)(F)F)cc(CO)n1 | [C-]#Cc1cc(C(F)(F)F)cc(CO)n1 | 377.7 |
| C#Cc1cc(C(F)(F)F)cc(C[O])n1 | C#Cc1cc(C(F)(F)F)cc(C[O-])n1 | 250.3 |